Bond dissociation enthalpies of C=Cc1c(F)cc(P(C)C)cc1COc1ccccc1 (calculated, isolated molecules, 298.15 K, ±0.7 kcal/mol)

bond: radicals formed | bond dissociation enthalpy (kcal/mol)
- C-C: vinyl radical, [CH]=C + CP(C)c1cc(F)[c]c(COc2ccccc2)c1 | 116.6
- C-F: C=Cc1[c]cc(P(C)C)cc1COc1ccccc1 + fluorine atom, [F] | 125.9
- C-P: C=Cc1c(F)c[c]cc1COc1ccccc1 + C[P]C | 86.5
- C-P: C=Cc1c(F)cc([P]C)cc1COc1ccccc1 + methyl radical, [CH3] | 70.2
- C-C: C=Cc1[c]cc(P(C)C)cc1F + [CH2]Oc1ccccc1 | 98.7
- C-O: [CH2]c1cc(P(C)C)cc(F)c1C=C + phenoxy radical, [O]c1ccccc1 | 55.1
- C-O: C=Cc1c(F)cc(P(C)C)cc1C[O] + phenyl radical, [c]1ccccc1 | 102.9
- C-H: [CH]=Cc1c(F)cc(P(C)C)cc1COc1ccccc1 + hydrogen atom, [H] | 111.5
- C-H: C=[C]c1c(F)cc(P(C)C)cc1COc1ccccc1 + hydrogen atom, [H] | 100.7
- C-H: C=Cc1c(F)[c]c(P(C)C)cc1COc1ccccc1 + hydrogen atom, [H] | 114.2
- C-H: [CH2]P(C)c1cc(F)c(C=C)c(COc2ccccc2)c1 + hydrogen atom, [H] | 97.5
- C-H: C=Cc1c(COc2ccccc2)[c]c(P(C)C)cc1F + hydrogen atom, [H] | 112.2
- C-H: C=Cc1c(F)cc(P(C)C)cc1[CH]Oc1ccccc1 + hydrogen atom, [H] | 85.0
- C-H: C=Cc1c(F)cc(P(C)C)cc1COc1[c]cccc1 + hydrogen atom, [H] | 112.9
- C-H: C=Cc1c(F)cc(P(C)C)cc1COc1c[c]ccc1 + hydrogen atom, [H] | 112.6
- C-H: C=Cc1c(F)cc(P(C)C)cc1COc1cc[c]cc1 + hydrogen atom, [H] | 113.7